Bond dissociation enthalpy by substituent, calculated (isolated molecules, 298.15 K, machine-learned potential, ±3 kJ/mol)

| substituent | molecule | product | bond dissociation enthalpy (kJ/mol) |
| --- | --- | --- | --- |
| 2-thienyl | N=C(C[N+](=O)[O-])OCc1cccs1 | N=C([O])C[N+](=O)[O-] + [CH2]c1cccs1 | 277.7 |
| 4-aminophenyl | N=C(C[N+](=O)[O-])OCc1ccc(N)cc1 | N=C([O])C[N+](=O)[O-] + [CH2]c1ccc(N)cc1 | 288.6 |
| formyl | N=C(C[N+](=O)[O-])OCC=O | N=C([O])C[N+](=O)[O-] + [CH2]C=O | 304.6 |
| H | COC(=N)C[N+](=O)[O-] | [CH3] + N=C([O])C[N+](=O)[O-] | 335.7 |
| fluoromethyl | N=C(C[N+](=O)[O-])OCCF | N=C([O])C[N+](=O)[O-] + [CH2]CF | 341.8 |